## Conformers (calculated, gas phase, atoms numbered as in the SMILES, hydrogens last, ±0.4 kJ/mol)

### CN(C)CC(=O)O/N=C/CCO

conformer,shape,relative energy (kJ/mol)
1,C1-N2-C4-C5 -71°; N2-C4-C5-O6 5°; C4-C5-O7-N8 -173°; C5-O7-N8-C9 -162°; N8-C9-C10-C11 3°; hydrogen bond O12-H···N8 2.20 Å,0.0
2,C1-N2-C4-C5 166°; N2-C4-C5-O6 88°; C4-C5-O7-N8 -180°; C5-O7-N8-C9 -162°; N8-C9-C10-C11 3°; hydrogen bond O12-H···N8 2.19 Å,2.0
3,C1-N2-C4-C5 -66°; N2-C4-C5-O6 4°; C4-C5-O7-N8 -179°; C5-O7-N8-C9 -177°; N8-C9-C10-C11 -119°,7.1
4,C1-N2-C4-C5 -65°; N2-C4-C5-O6 -1°; C4-C5-O7-N8 0°; C5-O7-N8-C9 -179°; N8-C9-C10-C11 -118°,7.6
5,C1-N2-C4-C5 66°; N2-C4-C5-O6 -3°; C4-C5-O7-N8 179°; C5-O7-N8-C9 176°; N8-C9-C10-C11 121°,9.4

### COC(=O)/C=C\C(=O)CC(C)C

conformer,shape,relative energy (kJ/mol)
1,C1-O2-C3-O4 1°; O2-C3-C5-C6 179°; C5-C6-C7-O8 -104°; C6-C7-C9-C10 -173°; C7-C9-C10-C11 69°,0.0
2,C1-O2-C3-O4 -1°; O2-C3-C5-C6 -176°; C5-C6-C7-O8 97°; C6-C7-C9-C10 -175°; C7-C9-C10-C11 -166°,1.9
3,C1-O2-C3-O4 1°; O2-C3-C5-C6 -175°; C5-C6-C7-O8 -118°; C6-C7-C9-C10 109°; C7-C9-C10-C11 175°,4.6
4,C1-O2-C3-O4 7°; O2-C3-C5-C6 48°; C5-C6-C7-O8 44°; C6-C7-C9-C10 -171°; C7-C9-C10-C11 71°,8.9

### C#C[C@@]1(Oc2onnc2NC(C)=O)C[C@]1(S)C(C)(C)C

conformer,shape,relative energy (kJ/mol)
1,C2-C3-O4-C5 72°; C3-O4-C5-O6 17°; N8-C9-N10-C11 120°; C9-N10-C11-C12 177°; C14-C15-S16-H28 -79°,0.0
2,C2-C3-O4-C5 70°; C3-O4-C5-O6 16°; N8-C9-N10-C11 118°; C9-N10-C11-C12 180°; C14-C15-S16-H28 -79°,0.0
3,C2-C3-O4-C5 73°; C3-O4-C5-O6 19°; N8-C9-N10-C11 121°; C9-N10-C11-C12 179°; C14-C15-S16-H28 130°,0.9
4,C2-C3-O4-C5 72°; C3-O4-C5-O6 18°; N8-C9-N10-C11 117°; C9-N10-C11-C12 -177°; C14-C15-S16-H28 132°,1.2
5,C2-C3-O4-C5 78°; C3-O4-C5-O6 92°; N8-C9-N10-C11 -74°; C9-N10-C11-C12 13°; C14-C15-S16-H28 130°,8.3

### CC(=O)[C@@H](C=O)/C=C/c1ccc(F)cc1

conformer,shape,relative energy (kJ/mol)
1,C1-C2-C4-C5 108°; C2-C4-C5-O6 -116°; C2-C4-C7-C8 135°; C7-C8-C9-C10 -174°,0.0
2,C1-C2-C4-C5 119°; C2-C4-C5-O6 -123°; C2-C4-C7-C8 131°; C7-C8-C9-C10 7°,0.2
3,C1-C2-C4-C5 77°; C2-C4-C5-O6 0°; C2-C4-C7-C8 141°; C7-C8-C9-C10 8°,1.9
4,C1-C2-C4-C5 158°; C2-C4-C5-O6 127°; C2-C4-C7-C8 107°; C7-C8-C9-C10 -9°,3.3

### CC(=O)[C@@H](C=O)/C=C\c1ccc(F)cc1

conformer,shape,relative energy (kJ/mol)
1,C1-C2-C4-C5 121°; C2-C4-C5-O6 -130°; C2-C4-C7-C8 137°; C7-C8-C9-C10 39°,0.0
2,C1-C2-C4-C5 128°; C2-C4-C5-O6 -133°; C2-C4-C7-C8 136°; C7-C8-C9-C10 -142°,0.1
3,C1-C2-C4-C5 -78°; C2-C4-C5-O6 96°; C2-C4-C7-C8 98°; C7-C8-C9-C10 147°,2.8

### F[C@@H]1CC[C@@H](OC(F)(F)F)C1

conformer,shape,relative energy (kJ/mol)
1,C4-C5-O6-C7 -152°; C5-O6-C7-F8 -178°,0.0
2,C4-C5-O6-C7 -95°; C5-O6-C7-F8 -64°,8.0
3,C4-C5-O6-C7 81°; C5-O6-C7-F8 -42°,14.8
4,C4-C5-O6-C7 43°; C5-O6-C7-F8 -80°,21.0